## Electron affinities of radicals (calculated, gas phase, 298.15 K, from a machine-learned potential, ±0.5 kcal/mol)

radical: anion | electron affinity (kcal/mol)
[CH2]C(=O)NC1OCOO1: [CH2-]C(=O)NC1OCOO1 | 45.6
[CH2]C(=O)OC1OCOO1: [CH2-]C(=O)OC1OCOO1 | 51.1
CC(=O)[N]C1OCOO1: CC(=O)[N-]C1OCOO1 | 76.6